# Conformers of C=C[C@@H]1CCO[C@H]1NO (calculated, isolated molecules, atoms numbered as in the SMILES, hydrogens last, from a machine-learned potential, ±0.1 kcal/mol)

conformer,shape,energy above the lowest (kcal/mol)
1,C1-C2-C3-C4 -124°; O6-C7-N8-O9 58°; C7-N8-O9-H20 130°,0.00
2,C1-C2-C3-C4 -9°; O6-C7-N8-O9 57°; C7-N8-O9-H20 129°,0.42
3,C1-C2-C3-C4 -125°; O6-C7-N8-O9 -55°; C7-N8-O9-H20 46°; hydrogen bond O9-H···O6 2.21 Å,0.75
4,C1-C2-C3-C4 -127°; O6-C7-N8-O9 -63°; C7-N8-O9-H20 -124°,1.29
5,C1-C2-C3-C4 139°; O6-C7-N8-O9 59°; C7-N8-O9-H20 129°,1.32